## Bond dissociation enthalpy by substituent, calculated (gas phase, 298.15 K, machine-learned potential, ±0.5 kcal/mol)

substituent	molecule	product	bond dissociation enthalpy (kcal/mol)
amino	CCCCN	C[CH]CCN + [H]	98.3
dimethylamino	CCCCN(C)C	C[CH]CCN(C)C + [H]	98.5
cyclopropyl	CCCCC1CC1	C[CH]CCC1CC1 + [H]	98.6
H	CCCC (butane)	C[CH]CC + [H]	98.7
methylthio	CCCCSC	C[CH]CCSC + [H]	98.7
aminomethyl	CCCCCN	C[CH]CCCN + [H]	98.7
trifluoromethyl	CCCCC(F)(F)F	C[CH]CCC(F)(F)F + [H]	99.0
acetyl	CCCCC(C)=O	C[CH]CCC(C)=O + [H]	99.0
acetoxy	CCCCOC(C)=O	C[CH]CCOC(C)=O + [H]	99.0
chloro	CCCCCl	C[CH]CCCl + [H]	99.1
cyano	CCCCC#N	C[CH]CCC#N + [H]	99.1
nitro	CCCC[N+](=O)[O-]	C[CH]CC[N+](=O)[O-] + [H]	99.2

substituent	molecule	product	bond dissociation enthalpy (kcal/mol)
chloro	O=C(NCCO)OCCl	O=[C]NCCO + [O]CCl	94.5
methoxy	COCOC(=O)NCCO	COC[O] + O=[C]NCCO	96.1
methylthio	CSCOC(=O)NCCO	CSC[O] + O=[C]NCCO	96.3
bromo	O=C(NCCO)OCBr	O=[C]NCCO + [O]CBr	96.5
carbamoyl	NC(=O)COC(=O)NCCO	NC(=O)C[O] + O=[C]NCCO	97.6
amino	NCOC(=O)NCCO	NC[O] + O=[C]NCCO	99.2
tert-butyl	CC(C)(C)COC(=O)NCCO	CC(C)(C)C[O] + O=[C]NCCO	99.4
vinyl	C=CCOC(=O)NCCO	C=CC[O] + O=[C]NCCO	99.8
trifluoromethyl	O=C(NCCO)OCC(F)(F)F	O=[C]NCCO + [O]CC(F)(F)F	99.9
isopropyl	CC(C)COC(=O)NCCO	CC(C)C[O] + O=[C]NCCO	99.9
H	COC(=O)NCCO	C[O] + O=[C]NCCO	100.0
cyano	N#CCOC(=O)NCCO	N#CC[O] + O=[C]NCCO	100.5

substituent	molecule	product	bond dissociation enthalpy (kcal/mol)
aminomethyl	NCCCCCCl	NCCC[CH]CCl + [H]	97.0
4-chlorophenyl	ClCCCCc1ccc(Cl)cc1	ClC[CH]CCc1ccc(Cl)cc1 + [H]	97.8
chloromethyl	ClCCCCCCl	ClC[CH]CCCCl + [H]	97.9
carbamoyl	NC(=O)CCCCCl	NC(=O)CC[CH]CCl + [H]	97.9
isopropyl	CC(C)CCCCCl	CC(C)CC[CH]CCl + [H]	97.9
H	CCCCCl	CC[CH]CCl + [H]	97.9
methoxymethyl	COCCCCCCl	COCCC[CH]CCl + [H]	98.2
difluoromethyl	FC(F)CCCCCl	FC(F)CC[CH]CCl + [H]	98.3
phenoxy	ClCCCCOc1ccccc1	ClC[CH]CCOc1ccccc1 + [H]	98.4
fluoro	FCCCCCl	FCC[CH]CCl + [H]	98.7
cyano	N#CCCCCCl	N#CCC[CH]CCl + [H]	98.9
methylsulfonyl	CS(=O)(=O)CCCCCl	CS(=O)(=O)CC[CH]CCl + [H]	98.9